**Proton affinities (computed, gas phase, 298.15 K, from a machine-learned potential, ±1.8 kJ/mol)**

**CC(O)CC(F)(F)F**

| ion formed | atom | proton affinity (kJ/mol) |
| --- | --- | --- |
| CC([OH2+])CC(F)(F)F | O | 776 |

**CC(O)CS**

| ion formed | atom | proton affinity (kJ/mol) |
| --- | --- | --- |
| CC([OH2+])CS | O | 807 |
| CC(O)C[SH2+] | S | 806 |